**Computed proton affinities (gas phase, 298.15 K, ±2 kJ/mol)**

CCc1cc(SC)cc(C2CC2)c1

| ion formed | atom | proton affinity (kJ/mol) |
| --- | --- | --- |
| CCc1cc([SH+]C)cc(C2CC2)c1 | S | 864.1 |

CCc1cnc(C(C)C)nc1

| ion formed | atom | proton affinity (kJ/mol) |
| --- | --- | --- |
| CCc1cnc(C(C)C)[nH+]c1 | N | 939.5 |

c1cc2c(cn1)SCC2

| ion formed | atom | proton affinity (kJ/mol) |
| --- | --- | --- |
| c1cc2c(c[nH+]1)SCC2 | N | 950.6 |
| c1cc2c(cn1)[SH+]CC2 | S | 816.8 |

COCC(C)N

| ion formed | atom | proton affinity (kJ/mol) |
| --- | --- | --- |
| COCC(C)[NH3+] | N | 941.9 |

COC(=O)c1cnc(F)nc1

| ion formed | atom | proton affinity (kJ/mol) |
| --- | --- | --- |
| COC(=O)c1cnc(F)[nH+]c1 | N | 845.9 |
| COC(=[OH+])c1cnc(F)nc1 | O | 785.4 |
| C[OH+]C(=O)c1cnc(F)nc1 | O | 700.2 |

CCc1ccc2cc(O)oc2c1

| ion formed | atom | proton affinity (kJ/mol) |
| --- | --- | --- |
| CCc1ccc2cc([OH2+])oc2c1 | O | 707.3 |

O=C(OCCl)c1cccc(-c2ccccc2)c1

| ion formed | atom | proton affinity (kJ/mol) |
| --- | --- | --- |
| [OH+]=C(OCCl)c1cccc(-c2ccccc2)c1 | O | 833.2 |

ON=CCC1CCCC1

| ion formed | atom | proton affinity (kJ/mol) |
| --- | --- | --- |
| O[NH+]=CCC1CCCC1 | N | 865.1 |
| [OH2+]N=CCC1CCCC1 | O | 774.0 |

CC(=O)C(=O)CC=O

| ion formed | atom | proton affinity (kJ/mol) |
| --- | --- | --- |
| CC(=[OH+])C(=O)CC=O | O | 818.3 |
| CC(=O)C(=[OH+])CC=O | O | 804.9 |

NC(=O)CC(N)(O)c1ccc(F)cc1

| ion formed | atom | proton affinity (kJ/mol) |
| --- | --- | --- |
| NC(=O)CC([NH3+])(O)c1ccc(F)cc1 | N | 941.7 |
| NC(=[OH+])CC(N)(O)c1ccc(F)cc1 | O | 902.2 |

C=CCC(O)Cc1ccccc1

| ion formed | atom | proton affinity (kJ/mol) |
| --- | --- | --- |
| C=CCC([OH2+])Cc1ccccc1 | O | 829.0 |

CC(C)(C)C1CCN(C=O)CC1

| ion formed | atom | proton affinity (kJ/mol) |
| --- | --- | --- |
| CC(C)(C)C1CCN(C=[OH+])CC1 | O | 911.0 |